**Bond lengths and angles, calculated (isolated molecules, atoms numbered as in the SMILES, hydrogens last)**

**C#C/N=C/C=C**

| bond | length (Å) |
| --- | --- |
| C1#C2 | 1.208 |
| C2-N3 | 1.343 |
| N3=C4 | 1.286 |
| C4-C5 | 1.448 |
| C5=C6 | 1.338 |
| C1-H7 | 1.060 |
| C4-H8 | 1.091 |
| C5-H9 | 1.082 |
| C6-H10 | 1.082 |
| C6-H11 | 1.079 |

| angle | value (degrees) |
| --- | --- |
| C1-C2-N3 | 175.1 |
| C2-N3-C4 | 118.5 |
| N3-C4-C5 | 120.5 |
| C4-C5-C6 | 121.6 |

**C#C/N=C/C=C/Br**

| bond | length (Å) |
| --- | --- |
| C1#C2 | 1.208 |
| C2-N3 | 1.343 |
| N3=C4 | 1.287 |
| C4-C5 | 1.447 |
| C5=C6 | 1.336 |
| C6-Br7 | 1.869 |
| C1-H8 | 1.061 |
| C4-H9 | 1.091 |
| C5-H10 | 1.081 |
| C6-H11 | 1.080 |

| angle | value (degrees) |
| --- | --- |
| C1-C2-N3 | 174.9 |
| C2-N3-C4 | 118.4 |
| N3-C4-C5 | 120.1 |
| C4-C5-C6 | 120.3 |
| C5-C6-Br7 | 122.9 |

**C#C/N=C\C=C/Br**

| bond | length (Å) |
| --- | --- |
| C1#C2 | 1.209 |
| C2-N3 | 1.343 |
| N3=C4 | 1.289 |
| C4-C5 | 1.450 |
| C5=C6 | 1.337 |
| C6-Br7 | 1.878 |
| C1-H8 | 1.061 |
| C4-H9 | 1.083 |
| C5-H10 | 1.083 |
| C6-H11 | 1.078 |

| angle | value (degrees) |
| --- | --- |
| C1-C2-N3 | 174.5 |
| C2-N3-C4 | 120.0 |
| N3-C4-C5 | 125.4 |
| C4-C5-C6 | 125.2 |
| C5-C6-Br7 | 124.7 |

**C#C/N=C\C=C\Br**

| bond | length (Å) |
| --- | --- |
| C1#C2 | 1.209 |
| C2-N3 | 1.343 |
| N3=C4 | 1.288 |
| C4-C5 | 1.452 |
| C5=C6 | 1.336 |
| C6-Br7 | 1.869 |
| C1-H8 | 1.061 |
| C4-H9 | 1.086 |
| C5-H10 | 1.082 |
| C6-H11 | 1.080 |

| angle | value (degrees) |
| --- | --- |
| C1-C2-N3 | 174.3 |
| C2-N3-C4 | 119.9 |
| N3-C4-C5 | 126.3 |
| C4-C5-C6 | 119.7 |
| C5-C6-Br7 | 123.1 |

**C#C/N=C\C=C/C**

| bond | length (Å) |
| --- | --- |
| C1#C2 | 1.209 |
| C2-N3 | 1.343 |
| N3=C4 | 1.291 |
| C4-C5 | 1.450 |
| C5=C6 | 1.344 |
| C6-C7 | 1.493 |
| C1-H8 | 1.060 |
| C4-H9 | 1.083 |
| C5-H10 | 1.082 |
| C6-H11 | 1.084 |
| C7-H12 | 1.090 |
| C7-H13 | 1.085 |
| C7-H14 | 1.090 |

| angle | value (degrees) |
| --- | --- |
| C1-C2-N3 | 174.2 |
| C2-N3-C4 | 119.9 |
| N3-C4-C5 | 126.0 |
| C4-C5-C6 | 124.7 |
| C5-C6-C7 | 127.7 |

**C#C/N=C/C=C\C(=O)O**

| bond | length (Å) |
| --- | --- |
| C1#C2 | 1.209 |
| C2-N3 | 1.342 |
| N3=C4 | 1.290 |
| C4-C5 | 1.452 |
| C5=C6 | 1.344 |
| C6-C7 | 1.478 |
| C7=O8 | 1.206 |
| C7-O9 | 1.348 |
| C1-H10 | 1.061 |
| C4-H11 | 1.085 |
| C5-H12 | 1.082 |
| C6-H13 | 1.080 |
| O9-H14 | 0.965 |

| angle | value (degrees) |
| --- | --- |
| C1-C2-N3 | 174.5 |
| C2-N3-C4 | 118.4 |
| N3-C4-C5 | 117.2 |
| C4-C5-C6 | 126.8 |
| C5-C6-C7 | 124.9 |
| C6-C7-O8 | 127.2 |
| C6-C7-O9 | 110.4 |
| O8-C7-O9 | 122.4 |